Bond strengths (calculated, gas phase, 298.15 K, ±0.5 kcal/mol)

NC(=O)C1CCCCC1C(=O)O

{"bond": "N-H", "radicals_formed": "[NH]C(=O)C1CCCCC1C(=O)O + [H]", "bond_dissociation_enthalpy_kcal_per_mol": 113.9}
{"bond": "O-H", "radicals_formed": "NC(=O)C1CCCCC1C([O])=O + [H]", "bond_dissociation_enthalpy_kcal_per_mol": 110.3}
{"bond": "C-O", "radicals_formed": "NC(=O)C1CCCCC1[C]=O + [OH]", "bond_dissociation_enthalpy_kcal_per_mol": 110.0}
{"bond": "C-N", "radicals_formed": "[NH2] + O=[C]C1CCCCC1C(=O)O", "bond_dissociation_enthalpy_kcal_per_mol": 100.0}
{"bond": "C-H", "radicals_formed": "NC(=O)C1[CH]CCCC1C(=O)O + [H]", "bond_dissociation_enthalpy_kcal_per_mol": 99.8}
{"bond": "C-H", "radicals_formed": "NC(=O)C1CCC[CH]C1C(=O)O + [H]", "bond_dissociation_enthalpy_kcal_per_mol": 99.7}
{"bond": "C-H", "radicals_formed": "NC(=O)C1CC[CH]CC1C(=O)O + [H]", "bond_dissociation_enthalpy_kcal_per_mol": 99.5}
{"bond": "C-H", "radicals_formed": "NC(=O)C1C[CH]CCC1C(=O)O + [H]", "bond_dissociation_enthalpy_kcal_per_mol": 99.2}
{"bond": "C-C", "radicals_formed": "NC(=O)C1[CH]CCCC1 + O=[C]O", "bond_dissociation_enthalpy_kcal_per_mol": 93.8}
{"bond": "C-H", "radicals_formed": "NC(=O)[C]1CCCCC1C(=O)O + [H]", "bond_dissociation_enthalpy_kcal_per_mol": 92.0}
{"bond": "C-H", "radicals_formed": "NC(=O)C1CCCC[C]1C(=O)O + [H]", "bond_dissociation_enthalpy_kcal_per_mol": 89.8}
{"bond": "C-C", "radicals_formed": "N[C]=O + O=C(O)C1[CH]CCCC1", "bond_dissociation_enthalpy_kcal_per_mol": 88.5}

NC(=O)C1CCCCC1C(N)=O

{"bond": "N-H", "radicals_formed": "[NH]C(=O)C1CCCCC1C(N)=O + [H]", "bond_dissociation_enthalpy_kcal_per_mol": 113.1}
{"bond": "C-N", "radicals_formed": "[NH2] + NC(=O)C1CCCCC1[C]=O", "bond_dissociation_enthalpy_kcal_per_mol": 100.7}
{"bond": "C-H", "radicals_formed": "NC(=O)C1[CH]CCCC1C(N)=O + [H]", "bond_dissociation_enthalpy_kcal_per_mol": 99.8}
{"bond": "C-H", "radicals_formed": "NC(=O)C1C[CH]CCC1C(N)=O + [H]", "bond_dissociation_enthalpy_kcal_per_mol": 99.3}
{"bond": "C-H", "radicals_formed": "NC(=O)[C]1CCCCC1C(N)=O + [H]", "bond_dissociation_enthalpy_kcal_per_mol": 91.4}
{"bond": "C-C", "radicals_formed": "N[C]=O + NC(=O)C1[CH]CCCC1", "bond_dissociation_enthalpy_kcal_per_mol": 89.7}

NC(=O)C1CCCCC1CO

{"bond": "N-H", "radicals_formed": "[NH]C(=O)C1CCCCC1CO + [H]", "bond_dissociation_enthalpy_kcal_per_mol": 112.5}
{"bond": "O-H", "radicals_formed": "NC(=O)C1CCCCC1C[O] + [H]", "bond_dissociation_enthalpy_kcal_per_mol": 105.5}
{"bond": "C-N", "radicals_formed": "[NH2] + O=[C]C1CCCCC1CO", "bond_dissociation_enthalpy_kcal_per_mol": 100.2}
{"bond": "C-H", "radicals_formed": "NC(=O)C1CCC[CH]C1CO + [H]", "bond_dissociation_enthalpy_kcal_per_mol": 99.9}
{"bond": "C-H", "radicals_formed": "NC(=O)C1C[CH]CCC1CO + [H]", "bond_dissociation_enthalpy_kcal_per_mol": 99.4}
{"bond": "C-H", "radicals_formed": "NC(=O)C1CC[CH]CC1CO + [H]", "bond_dissociation_enthalpy_kcal_per_mol": 98.9}
{"bond": "C-H", "radicals_formed": "NC(=O)C1[CH]CCCC1CO + [H]", "bond_dissociation_enthalpy_kcal_per_mol": 98.7}
{"bond": "C-H", "radicals_formed": "NC(=O)C1CCCC[C]1CO + [H]", "bond_dissociation_enthalpy_kcal_per_mol": 98.0}
{"bond": "C-O", "radicals_formed": "[CH2]C1CCCCC1C(N)=O + [OH]", "bond_dissociation_enthalpy_kcal_per_mol": 96.1}
{"bond": "C-H", "radicals_formed": "NC(=O)C1CCCCC1[CH]O + [H]", "bond_dissociation_enthalpy_kcal_per_mol": 94.4}
{"bond": "C-H", "radicals_formed": "NC(=O)[C]1CCCCC1CO + [H]", "bond_dissociation_enthalpy_kcal_per_mol": 93.5}
{"bond": "C-C", "radicals_formed": "N[C]=O + OCC1[CH]CCCC1", "bond_dissociation_enthalpy_kcal_per_mol": 88.6}
{"bond": "C-C", "radicals_formed": "NC(=O)C1[CH]CCCC1 + [CH2]O", "bond_dissociation_enthalpy_kcal_per_mol": 88.3}

NC(=O)C1CCCCC1F

{"bond": "C-F", "radicals_formed": "NC(=O)C1[CH]CCCC1 + [F]", "bond_dissociation_enthalpy_kcal_per_mol": 116.1}
{"bond": "N-H", "radicals_formed": "[NH]C(=O)C1CCCCC1F + [H]", "bond_dissociation_enthalpy_kcal_per_mol": 112.7}
{"bond": "C-H", "radicals_formed": "NC(=O)C1CCC[CH]C1F + [H]", "bond_dissociation_enthalpy_kcal_per_mol": 100.2}
{"bond": "C-N", "radicals_formed": "[NH2] + O=[C]C1CCCCC1F", "bond_dissociation_enthalpy_kcal_per_mol": 100.0}
{"bond": "C-H", "radicals_formed": "NC(=O)C1CC[CH]CC1F + [H]", "bond_dissociation_enthalpy_kcal_per_mol": 99.5}
{"bond": "C-H", "radicals_formed": "NC(=O)C1C[CH]CCC1F + [H]", "bond_dissociation_enthalpy_kcal_per_mol": 99.4}
{"bond": "C-H", "radicals_formed": "NC(=O)C1[CH]CCCC1F + [H]", "bond_dissociation_enthalpy_kcal_per_mol": 99.3}
{"bond": "C-H", "radicals_formed": "NC(=O)C1CCCC[C]1F + [H]", "bond_dissociation_enthalpy_kcal_per_mol": 98.3}
{"bond": "C-H", "radicals_formed": "NC(=O)[C]1CCCCC1F + [H]", "bond_dissociation_enthalpy_kcal_per_mol": 94.4}
{"bond": "C-C", "radicals_formed": "N[C]=O + FC1[CH]CCCC1", "bond_dissociation_enthalpy_kcal_per_mol": 87.7}